Computed reaction enthalpies from bond strengths (gas phase, 298.15 K, bond dissociation enthalpies in kcal/mol, ±0.5 kcal/mol):

OCCCOO + chloromethane (CCl) → methane (C) + OOCCC(O)Cl; broken H-C in OCCCOO 95.5, C-Cl in chloromethane (CCl) 83.6; formed H-C in methane (C) 104.7, C-Cl in OOCCC(O)Cl 83.5; ΔH 179.1 - 188.2 = -9.1 kcal/mol

OOCBr + methane (C) → methyl hydroperoxide (COO) + bromomethane (CBr); broken O-C in OOCBr 70.7, C-H in methane (C) 104.7; formed O-C in methyl hydroperoxide (COO) 68.0, C-H in bromomethane (CBr) 100.6; ΔH 175.4 - 168.6 = 6.8 kcal/mol

OOCC1CCC1 + chloromethane (CCl) → methane (C) + OOCC1(Cl)CCC1; broken H-C in OOCC1CCC1 98.6, C-Cl in chloromethane (CCl) 83.6; formed H-C in methane (C) 104.7, C-Cl in OOCC1(Cl)CCC1 86.2; ΔH 182.2 - 190.9 = -8.7 kcal/mol